Enthalpies of homolysis, computed (isolated molecules, 298.15 K, machine-learned potential, ±0.5 kcal/mol)

COC(=O)c1cc(OC(C)=O)nc(C(=O)OC)n1:

| bond | radicals formed | enthalpy of homolysis (kcal/mol) |
| --- | --- | --- |
| C-O | COC(=O)c1cc(OC(C)=O)nc(C([O])=O)n1 + [CH3] | 86.6 |
| C-O | COC(=O)c1cc([O])nc(C(=O)OC)n1 + C[C]=O | 87.3 |
| C-O | [CH3] + COC(=O)c1nc(OC(C)=O)cc(C([O])=O)n1 | 88.9 |
| C-C | COC(=O)c1cc(O[C]=O)nc(C(=O)OC)n1 + [CH3] | 93.1 |
| C-C | COC(=O)c1cc(OC(C)=O)n[c]n1 + CO[C]=O | 98.0 |
| C-O | COC(=O)c1c[c]nc(C(=O)OC)n1 + CC([O])=O | 98.3 |
| C-H | [CH2]C(=O)Oc1cc(C(=O)OC)nc(C(=O)OC)n1 + [H] | 98.4 |
| C-O | COC(=O)c1cc(OC(C)=O)nc([C]=O)n1 + C[O] | 98.9 |
| C-H | [CH2]OC(=O)c1nc(OC(C)=O)cc(C(=O)OC)n1 + [H] | 99.1 |
| C-H | [CH2]OC(=O)c1cc(OC(C)=O)nc(C(=O)OC)n1 + [H] | 99.3 |
| C-C | CO[C]=O + COC(=O)c1n[c]cc(OC(C)=O)n1 | 99.3 |
| C-O | C[O] + COC(=O)c1nc([C]=O)cc(OC(C)=O)n1 | 101.5 |
| C-H | COC(=O)c1[c]c(OC(C)=O)nc(C(=O)OC)n1 + [H] | 116.6 |

C#CC(NC(=O)c1ccccc1)C(=O)O:

| bond | radicals formed | enthalpy of homolysis (kcal/mol) |
| --- | --- | --- |
| C-C | C#C[CH]NC(=O)c1ccccc1 + O=[C]O | 71.5 |
| C-N | C#C[CH]C(=O)O + [NH]C(=O)c1ccccc1 | 77.4 |
| C-H | C#C[C](NC(=O)c1ccccc1)C(=O)O + [H] | 82.3 |
| C-N | C#CC([NH])C(=O)O + O=[C]c1ccccc1 | 97.9 |
| C-C | [C]#C + O=C(O)[CH]NC(=O)c1ccccc1 | 102.9 |
| C-C | C#CC(N[C]=O)C(=O)O + [c]1ccccc1 | 103.1 |
| N-H | C#CC([N]C(=O)c1ccccc1)C(=O)O + [H] | 107.8 |
| C-O | C#CC([C]=O)NC(=O)c1ccccc1 + [OH] | 109.4 |
| O-H | C#CC(NC(=O)c1ccccc1)C([O])=O + [H] | 111.0 |
| C-H | C#CC(NC(=O)c1[c]cccc1)C(=O)O + [H] | 111.3 |
| C-H | C#CC(NC(=O)c1cc[c]cc1)C(=O)O + [H] | 113.0 |
| C-H | C#CC(NC(=O)c1c[c]ccc1)C(=O)O + [H] | 113.0 |
| C-H | [C]#CC(NC(=O)c1ccccc1)C(=O)O + [H] | 134.0 |

C[Si](C)(C)C(N)(C#N)CBr:

| bond | radicals formed | enthalpy of homolysis (kcal/mol) |
| --- | --- | --- |
| C-Br | [CH2]C(N)(C#N)[Si](C)(C)C + [Br] | 69.4 |
| C-C | C[Si](C)(C)[C](N)C#N + [CH2]Br | 69.7 |
| C-Si | C[Si](C)C + N#C[C](N)CBr | 72.7 |
| C-N | C[Si](C)(C)[C](C#N)CBr + [NH2] | 73.8 |
| C-Si | [CH3] + C[Si](C)C(N)(C#N)CBr | 93.7 |
| N-H | C[Si](C)(C)C([NH])(C#N)CBr + [H] | 99.1 |
| C-H | C[Si](C)(C)C(N)(C#N)[CH]Br + [H] | 99.8 |
| C-H | [CH2][Si](C)(C)C(N)(C#N)CBr + [H] | 101.2 |
| C-C | C[Si](C)(C)[C](N)CBr + [C]#N | 102.9 |

Oc1ccn[nH]1:

| bond | radicals formed | enthalpy of homolysis (kcal/mol) |
| --- | --- | --- |
| O-H | [O]c1ccn[nH]1 + [H] | 76.3 |
| N-H | OC1=CC=N[N]1 + [H] | 94.9 |
| C-O | [OH] + [c]1ccn[nH]1 | 115.6 |
| C-H | Oc1c[c]n[nH]1 + [H] | 116.6 |
| C-H | Oc1[c]cn[nH]1 + [H] | 120.9 |

C=Cc1cccc(S)n1:

| bond | radicals formed | enthalpy of homolysis (kcal/mol) |
| --- | --- | --- |
| C-S | C=Cc1ccc[c]n1 + [SH] | 84.6 |
| S-H | C=Cc1cccc([S])n1 + [H] | 86.2 |
| C-H | C=[C]c1cccc(S)n1 + [H] | 106.0 |
| C-H | [CH]=Cc1cccc(S)n1 + [H] | 111.6 |
| C-H | C=Cc1c[c]cc(S)n1 + [H] | 112.3 |
| C-C | [CH]=C + Sc1ccc[c]n1 | 113.2 |
| C-H | C=Cc1[c]ccc(S)n1 + [H] | 113.9 |
| C-H | C=Cc1cc[c]c(S)n1 + [H] | 114.0 |